**Conformers, calculated (isolated molecules, atoms numbered as in the SMILES, hydrogens last, ±0.1 kcal/mol)**

**C=C[C@H]1c2c(SC)csc2C[C@H](C[C@@H]2NC[C@H](Cl)C[C@H]2Br)[C@@H]1SC**

conformer: shape | ΔE (kcal/mol)
- 1: C1-C2-C3-C4 124°; C4-C5-S6-C7 -169°; C11-C12-C13-C14 78°; C12-C13-C14-N15 -72°; C12-C22-S23-C24 162°; C13 on C14 equatorial; Cl18 on C17 axial; Br21 on C20 equatorial | 0.00
- 2: C1-C2-C3-C4 130°; C4-C5-S6-C7 -81°; C11-C12-C13-C14 136°; C12-C13-C14-N15 58°; C12-C22-S23-C24 155°; C13 on C14 equatorial; Cl18 on C17 axial; Br21 on C20 equatorial | 0.66
- 3: C1-C2-C3-C4 122°; C4-C5-S6-C7 -82°; C11-C12-C13-C14 72°; C12-C13-C14-N15 -77°; C12-C22-S23-C24 159°; C13 on C14 equatorial; Cl18 on C17 axial; Br21 on C20 equatorial | 0.67
- 4: C1-C2-C3-C4 122°; C4-C5-S6-C7 -81°; C11-C12-C13-C14 76°; C12-C13-C14-N15 -72°; C12-C22-S23-C24 -88°; C13 on C14 equatorial; Cl18 on C17 axial; Br21 on C20 equatorial | 2.08
- 5: C1-C2-C3-C4 122°; C4-C5-S6-C7 -83°; C11-C12-C13-C14 61°; C12-C13-C14-N15 44°; C12-C22-S23-C24 159°; C13 on C14 equatorial; Cl18 on C17 axial; Br21 on C20 equatorial | 2.10

**C=C[C@H]1c2nc(C=O)oc2[C@H]1C(=O)O[C@H]1CC[C@H](NC(C)=O)SC1**

- 1: C1-C2-C3-C4 139°; N5-C6-C7-O8 -180°; C10-C11-C12-O13 3°; C11-C12-O14-C15 -175°; C12-O14-C15-C16 158°; O14 on C15 axial; N19 on C18 axial | 0.00
- 2: C1-C2-C3-C4 141°; N5-C6-C7-O8 -179°; C10-C11-C12-O13 -165°; C11-C12-O14-C15 177°; C12-O14-C15-C16 83°; O14 on C15 equatorial; N19 on C18 equatorial | 0.35
- 3: C1-C2-C3-C4 8°; N5-C6-C7-O8 -1°; C10-C11-C12-O13 178°; C11-C12-O14-C15 177°; C12-O14-C15-C16 159°; O14 on C15 equatorial; N19 on C18 equatorial | 1.08
- 4: C1-C2-C3-C4 4°; N5-C6-C7-O8 -1°; C10-C11-C12-O13 -3°; C11-C12-O14-C15 -177°; C12-O14-C15-C16 159°; O14 on C15 equatorial; N19 on C18 equatorial | 1.50
- 5: C1-C2-C3-C4 4°; N5-C6-C7-O8 -1°; C10-C11-C12-O13 -6°; C11-C12-O14-C15 -178°; C12-O14-C15-C16 162°; O14 on C15 axial; N19 on C18 axial | 1.55

**C=C[C@H]1c2nc(C=O)oc2[C@H]1C(=O)O[C@H]1CC[C@@H](NC(C)=O)SC1**

- 1: C1-C2-C3-C4 8°; N5-C6-C7-O8 179°; C10-C11-C12-O13 -179°; C11-C12-O14-C15 174°; C12-O14-C15-C16 85°; O14 on C15 equatorial; N19 on C18 axial | 0.00
- 2: C1-C2-C3-C4 8°; N5-C6-C7-O8 180°; C10-C11-C12-O13 -178°; C11-C12-O14-C15 175°; C12-O14-C15-C16 87°; O14 on C15 equatorial; N19 on C18 axial | 0.04
- 3: C1-C2-C3-C4 4°; N5-C6-C7-O8 -179°; C10-C11-C12-O13 -1°; C11-C12-O14-C15 -176°; C12-O14-C15-C16 82°; O14 on C15 equatorial; N19 on C18 axial | 0.70
- 4: C1-C2-C3-C4 138°; N5-C6-C7-O8 -179°; C10-C11-C12-O13 11°; C11-C12-O14-C15 -176°; C12-O14-C15-C16 82°; O14 on C15 equatorial; N19 on C18 axial | 1.00
- 5: C1-C2-C3-C4 140°; N5-C6-C7-O8 179°; C10-C11-C12-O13 -170°; C11-C12-O14-C15 177°; C12-O14-C15-C16 82°; O14 on C15 equatorial; N19 on C18 axial | 1.30